Calculated heats of reaction (isolated molecules, 298.15 K, from a machine-learned potential, ±0.7 kcal/mol)

reaction: type, reaction enthalpy (kcal/mol)
Brc1cscc1C1CC1 + ClCl -> Clc1scc(Br)c1C1CC1 + Cl: chlorination of the aromatic ring, -24.8
Brc1cscc1C1CC1 + ClCl -> ClC1CC1c1cscc1Br + Cl: chlorination of a saturated carbon, -28.1
CC(=O)c1cncs1 + CO -> COC(C)(O)c1cncs1: addition of methanol to the carbonyl group, -6.1
CC(=O)c1cncs1 + ClCl -> O=C(CCl)c1cncs1 + Cl: chlorination of a saturated carbon, -23.5
COC1CC(CN)CO1 + ClCl -> COC1CC(Cl)(CN)CO1 + Cl: chlorination of a saturated carbon, -31.6
COC1CC(CN)CO1 + C -> CN + COC1CC(C)CO1: exchange of groups with methane, 4.9
NC(=O)c1ccc(Cc2ccccc2)nc1 + C -> Cc1ccc(Cc2ccccc2)nc1 + NC=O: exchange of groups with methane, 7.9
NC(=O)c1ccc(Cc2ccccc2)nc1 + O[N+](=O)[O-] -> NC(=O)c1cnc(Cc2ccccc2)cc1[N+](=O)[O-] + O: nitration of the aromatic ring with nitric acid, -22.7
C=CCP(C)NCN1CC(N)SC1(Cl)C#N + [H][H] -> CCCP(C)NCN1CC(N)SC1(Cl)C#N: hydrogenation of the C=C bond, -28.0
C=CCP(C)NCN1CC(N)SC1(Cl)C#N + O -> C=CCP(C)NCN1CC(N)SC1(O)C#N + Cl: exchange of chlorine for hydroxyl, -0.1
C#CC1CCCCC1N + [H][H] -> C=CC1CCCCC1N: hydrogenation of the C#C bond to C=C, -39.8
C#CC1CCCCC1N + ClCl -> C#CC1CCCCC1(N)Cl + Cl: chlorination of a saturated carbon, -36.1
CS(=O)C(CC(C)(C)C)C(=O)O + CO -> COC(=O)C(CC(C)(C)C)S(C)=O + O: esterification with methanol, -1.6
CS(=O)C(CC(C)(C)C)C(=O)O + C -> CC(=O)O + CS(=O)CCC(C)(C)C: exchange of groups with methane, 3.9
CC(=O)SCc1ccc(N)cc1 + OO -> CC(=O)S(=O)Cc1ccc(N)cc1 + O: oxidation of the sulfur atom with hydrogen peroxide, -44.1
CC(=O)SCc1ccc(N)cc1 + O[N+](=O)[O-] -> CC(=O)SCc1ccc(N)c([N+](=O)[O-])c1 + O: nitration of the aromatic ring with nitric acid, -32.6
CC(C)(C)C1CCC(c2ccc(C#N)cc2)C1=O + ClCl -> CC(C)(C)C1CCC(Cl)(c2ccc(C#N)cc2)C1=O + Cl: chlorination of a saturated carbon, -28.7
CC(C)(C)C1CCC(c2ccc(C#N)cc2)C1=O + O -> CC(C)(C)C1CCC(c2ccc(C#N)cc2)C1(O)O: hydration of the carbonyl group, -2.4
ON=CC1CCNC1 + ClCl -> ON=CC1CNC(Cl)C1 + Cl: chlorination of a saturated carbon, -36.9
ON=CC1CCNC1 + C -> C=NO + CC1CCNC1: exchange of groups with methane, 7.3
CC(C)(C)c1nc(N)cs1 + ClCl -> CC(C)(CCl)c1nc(N)cs1 + Cl: chlorination of a saturated carbon, -28.7
CC(C)(C)c1nc(N)cs1 + O[N+](=O)[O-] -> CC(C)(C)c1nc(N)c([N+](=O)[O-])s1 + O: nitration of the aromatic ring with nitric acid, -32.8
COC(=O)c1csc(N(C)C)n1 + ClCl -> CN(C)c1nc(C(=O)OCCl)cs1 + Cl: chlorination of a saturated carbon, -28.3
COC(=O)c1csc(N(C)C)n1 + O[N+](=O)[O-] -> COC(=O)c1nc(N(C)C)sc1[N+](=O)[O-] + O: nitration of the aromatic ring with nitric acid, -21.5